Computed conformers (isolated molecules, atoms numbered as in the SMILES, hydrogens last, machine-learned potential, ±0.4 kJ/mol)

**CC(=O)c1ccc2ccc(C)cc2c1**

conformer	shape	ΔE (kJ/mol)
1	C1-C2-C4-C5 179°	0.00
2	C1-C2-C4-C5 0°	2.26

**CC(=O)c1ccc2cccc(CCC[C@H]3CCCCN3)c2c1**

conformer	shape	ΔE (kJ/mol)
1	C1-C2-C4-C5 -179°; C10-C11-C12-C13 103°; C11-C12-C13-C14 -62°; C12-C13-C14-C15 -61°; C13-C14-C15-C16 -176°; C14 on C15 axial	0.00
2	C1-C2-C4-C5 -7°; C10-C11-C12-C13 -81°; C11-C12-C13-C14 -71°; C12-C13-C14-C15 -95°; C13-C14-C15-C16 53°; C14 on C15 equatorial	3.11
3	C1-C2-C4-C5 178°; C10-C11-C12-C13 -84°; C11-C12-C13-C14 -65°; C12-C13-C14-C15 177°; C13-C14-C15-C16 171°	17.57
4	C1-C2-C4-C5 2°; C10-C11-C12-C13 103°; C11-C12-C13-C14 -63°; C12-C13-C14-C15 -174°; C13-C14-C15-C16 -56°	21.54
5	C1-C2-C4-C5 175°; C10-C11-C12-C13 -102°; C11-C12-C13-C14 173°; C12-C13-C14-C15 87°; C13-C14-C15-C16 -58°	21.67

**CC(=O)c1ccc2cnnnc2c1NC(=O)c1ccnnn1**

conformer	shape	ΔE (kJ/mol)
1	C1-C2-C4-C5 53°; C12-C13-N14-C15 -142°; C13-N14-C15-O16 -6°; N14-C15-C17-C18 176°	0.00
2	C1-C2-C4-C5 -135°; C12-C13-N14-C15 -139°; C13-N14-C15-O16 -14°; N14-C15-C17-C18 -180°	0.68
3	C1-C2-C4-C5 -17°; C12-C13-N14-C15 51°; C13-N14-C15-O16 0°; N14-C15-C17-C18 173°; hydrogen bond N14-H···O3 2.00 Å	10.20
4	C1-C2-C4-C5 -16°; C12-C13-N14-C15 37°; C13-N14-C15-O16 -166°; N14-C15-C17-C18 -157°; hydrogen bond N14-H···O3 1.92 Å	14.49
5	C1-C2-C4-C5 -13°; C12-C13-N14-C15 36°; C13-N14-C15-O16 -165°; N14-C15-C17-C18 -157°; hydrogen bond N14-H···O3 1.90 Å	14.51